Enthalpies of isomers (calculated, gas phase, 298.15 K)

C10H23N6O3PSSi (±0.3 kcal/mol):

isomer: relative enthalpy (kcal/mol)
- CP(C)N1C[C@H]([Si](C)(C)C)[C@@H](Nc2nnon2)[C@H]1S(N)(=O)=O: 0.0
- CP(C)N1C[C@H]([Si](C)(C)C)[C@@H](Nc2nnon2)[C@@H]1S(N)(=O)=O: 1.2
- CP(C)N1C[C@H]([Si](C)(C)C)[C@H](Nc2nnon2)[C@H]1S(N)(=O)=O: 1.5
- CP(C)N1C[C@H]([Si](C)(C)C)[C@H](Nc2nnon2)[C@@H]1S(N)(=O)=O: 3.0

C7H7N (±0.4 kcal/mol):

- CC#C[C@H]1C[C@@H]1C#N: 0.0
- C#C[C@H]1CC[C@@H]1C#N: 1.4
- C#CC[C@H]1C[C@@H]1C#N: 3.1
- C#C[C@H]1N[C@H]1C#CC: 43.4
- C#CC[C@H]1N[C@@H]1C#C: 45.7
- C#CC[N@]1C[C@H]1C#C: 54.0
- C#C[C@H]1CN1C#CC: 54.2
- C#CC[C@H]1CN1C#C: 55.3

C13H14O2 (±0.2 kcal/mol):

- CC#C/C=C(\O)Cc1ccc(OC)cc1: 0.0
- CC#C/C=C(/O)Cc1ccc(OC)cc1: 3.1

C13H15NO (±0.2 kcal/mol):

- C=C(C)CC(=O)/C=C/c1ccc(N)cc1: 0.0
- C=C(C)CC(=O)/C=C\c1ccc(N)cc1: 4.9

C7H10O3 (±0.5 kcal/mol):

- C=CCC(=O)OCC(C)=O: 0.0
- C=C(C)COC(=O)CC=O: 4.4
- O=CCC(=O)OCC1CC1: 12.6
- O=CCOC(=O)CC1CC1: 13.6
- C#CCCC(=O)OCCO: 27.0

C4H10N2OS (±0.4 kcal/mol):

- CC(C)NC(=O)NS: 0.0
- NCCNC(=O)CS: 4.7
- CC(=O)NCNCS: 4.9
- CNC(=S)NCCO: 12.4
- NCCC(=S)OCN: 20.6
- CCNC(=S)NOC: 48.9

C9H14O3 (±0.2 kcal/mol):

- CC[C@H]1C[C@H](C(=O)O)CCC1=O: 0.0
- CC[C@H]1C[C@@H](C(=O)O)CCC1=O: 0.2

C5H10N2O2S (±0.2 kcal/mol):

- CN(C)CC(=O)O/N=C\S: 0.0
- CN(C)CC(=O)O/N=C/S: 2.7